Heats of reaction (computed, gas phase, 298.15 K, machine-learned potential, ±3 kJ/mol):

reaction	ΔH (kJ/mol)	Gibbs energy of reaction (kJ/mol)	log10 K
CC(=O)C1CC(S(C)(=O)=O)CO1 + C ⇌ CC1CC(S(C)(=O)=O)CO1 + CC=O	25	17	-2.9
CC(=O)C1CC(S(C)(=O)=O)CO1 + NO ⇌ CC(=NO)C1CC(S(C)(=O)=O)CO1 + O	-49	-43	7.5
CC(=O)C1CC(S(C)(=O)=O)CO1 + ClCl ⇌ CS(=O)(=O)C1COC(C(=O)CCl)C1 + Cl	-100	-96	16.9
CC(=O)C1CC(S(C)(=O)=O)CO1 + O ⇌ CC(O)(O)C1CC(S(C)(=O)=O)CO1	-39	12	-2.1
CC(=O)C1CC(S(C)(=O)=O)CO1 + C#N ⇌ CC(O)(C#N)C1CC(S(C)(=O)=O)CO1	-58	-10	1.7
CC(=O)C1CC(S(C)(=O)=O)CO1 + [H][H] ⇌ CC(O)C1CC(S(C)(=O)=O)CO1	-75	-35	6.1
CC(=O)C1CC(S(C)(=O)=O)CO1 + CO ⇌ COC(C)(O)C1CC(S(C)(=O)=O)CO1	-50	6	-1.0
CC(=O)C1CC(S(C)(=O)=O)CO1 + CN ⇌ CN=C(C)C1CC(S(C)(=O)=O)CO1 + O	-8	-4	0.7
C=CCC(N)(C#N)B(O)O + O ⇌ CC(O)CC(N)(C#N)B(O)O	-49	-1	0.2
C=CCC(N)(C#N)B(O)O + Br ⇌ CC(Br)CC(N)(C#N)B(O)O	-70	-23	4.0
C=CCC(N)(C#N)B(O)O + Cl ⇌ CC(Cl)CC(N)(C#N)B(O)O	-64	-16	2.8
C=CCC(N)(C#N)B(O)O + C=CC=C ⇌ N#CC(N)(CC1CC=CCC1)B(O)O	-157	-93	16.4
C=CCC(N)(C#N)B(O)O + C ⇌ C=CCC(N)B(O)O + CC#N	11	5	-0.8
C=CCC(N)(C#N)B(O)O + Cl ⇌ N#CC(N)(CCCCl)B(O)O	-53	-10	1.7
C=CCC(N)(C#N)B(O)O + ClCl ⇌ C=CC(Cl)C(N)(C#N)B(O)O + Cl	-117	-114	20.0
C=CCC(N)(C#N)B(O)O + BrBr ⇌ N#CC(N)(CC(Br)CBr)B(O)O	-111	-62	10.8